**Conformers (computed, isolated molecules, atoms numbered as in the SMILES, hydrogens last, ±0.4 kJ/mol)**

N#Cc1ccc(Br)c(/N=C(/[C@@H](/C=N\O)CO)[C@@H]2NCCC[C@H]2Br)c1:

conformer,shape,energy above the lowest (kJ/mol)
1,C6-C8-N9-C10 -117°; N9-C10-C11-C12 -36°; C10-C11-C12-N13 -161°; C12-N13-O14-H29 177°; C10-C11-C15-O16 77°; C10 on C17 equatorial; Br23 on C22 equatorial; hydrogen bond N18-H···O16 2.08 Å,0.0
2,C6-C8-N9-C10 101°; N9-C10-C11-C12 -108°; C10-C11-C12-N13 -104°; C12-N13-O14-H29 -176°; C10-C11-C15-O16 -67°; C10 on C17 equatorial; Br23 on C22 equatorial; hydrogen bond O16-H···N9 2.12 Å,4.0
3,C6-C8-N9-C10 80°; N9-C10-C11-C12 96°; C10-C11-C12-N13 -165°; C12-N13-O14-H29 175°; C10-C11-C15-O16 -82°; C10 on C17 equatorial; Br23 on C22 equatorial; hydrogen bond N18-H···O16 2.16 Å,12.5
4,C6-C8-N9-C10 96°; N9-C10-C11-C12 -92°; C10-C11-C12-N13 -104°; C12-N13-O14-H29 -177°; C10-C11-C15-O16 61°; C10 on C17 equatorial; Br23 on C22 equatorial,20.4
5,C6-C8-N9-C10 -98°; N9-C10-C11-C12 143°; C10-C11-C12-N13 -44°; C12-N13-O14-H29 172°; C10-C11-C15-O16 -71°; hydrogen bond O16-H···N18 1.92 Å,20.6

N#Cc1ccc(Br)c(/N=C(/[C@H](/C=N/O)CO)[C@@H]2NCCC[C@@H]2Br)c1:

conformer,shape,energy above the lowest (kJ/mol)
1,C6-C8-N9-C10 -110°; N9-C10-C11-C12 93°; C10-C11-C12-N13 7°; C12-N13-O14-H29 177°; C10-C11-C15-O16 -174°; C10 on C17 equatorial; Br23 on C22 axial,0.0
2,C6-C8-N9-C10 82°; N9-C10-C11-C12 95°; C10-C11-C12-N13 126°; C12-N13-O14-H29 -180°; C10-C11-C15-O16 71°; C10 on C17 equatorial; Br23 on C22 axial; hydrogen bond O16-H···N9 2.08 Å,2.6
3,C6-C8-N9-C10 83°; N9-C10-C11-C12 88°; C10-C11-C12-N13 150°; C12-N13-O14-H29 178°; C10-C11-C15-O16 -169°; C10 on C17 equatorial; Br23 on C22 axial,7.9
4,C6-C8-N9-C10 114°; N9-C10-C11-C12 83°; C10-C11-C12-N13 121°; C12-N13-O14-H29 -180°; C10-C11-C15-O16 72°; C10 on C17 equatorial; Br23 on C22 axial; hydrogen bond O16-H···N9 2.05 Å,9.1